Computed vibrations (isolated molecules, harmonic)

**NC(=O)[C@@H]1CO[C@H](CO)C1, C6H11NO3**

Harmonic vibrations (cm^-1): 45, 110, 135, 164, 226, 293, 312, 322, 394, 420, 510, 540, 623, 669, 695, 741, 776, 822, 846, 896, 940, 988, 1012, 1051, 1073, 1088, 1114, 1135, 1144, 1205, 1223, 1245, 1270, 1316, 1340, 1350, 1376, 1389, 1407, 1410, 1436, 1508, 1511, 1526, 1654, 1752, 3005, 3016, 3046, 3080, 3113, 3116, 3128, 3134, 3538, 3699, 3796
Zero-point energy: 470.6 kJ/mol
Entropy at 298.15 K (vibrations below 60 cm^-1 counted as 60): 399.9 J/(mol K)
Rotational constants (GHz): 2.225, 1.064, 0.879

**O=C/C=C/S, C3H4OS**

Harmonic vibrations (cm^-1): 127, 182, 273, 349, 380, 533, 805, 822, 972, 973, 1016, 1150, 1250, 1309, 1416, 1632, 1743, 2703, 2920, 3162, 3189
Zero-point energy: 160.9 kJ/mol
Entropy at 298.15 K (vibrations below 60 cm^-1 counted as 60): 317.1 J/(mol K)
Rotational constants (GHz): 34.675, 1.450, 1.391

**O=C/C=C\S, C3H4OS**

Harmonic vibrations (cm^-1): 184, 216, 351, 385, 521, 721, 734, 798, 977, 977, 1006, 1026, 1223, 1403, 1442, 1581, 1708, 2606, 2970, 3175, 3195
Zero-point energy: 162.7 kJ/mol
Entropy at 298.15 K (vibrations below 60 cm^-1 counted as 60): 309.1 J/(mol K)
Rotational constants (GHz): 7.824, 3.046, 2.192